# Conformers (calculated, gas phase, atoms numbered as in the SMILES, hydrogens last, ±0.4 kJ/mol)

## N#C[C@H]1CCN(C(=O)O)C1

{"conformer": "1", "shape": "C5-N6-C7-O8 -3°; N6-C7-O9-H16 180°", "delta_e_kj_per_mol": 0.0}
{"conformer": "2", "shape": "C5-N6-C7-O8 -177°; N6-C7-O9-H16 179°", "delta_e_kj_per_mol": 0.1}
{"conformer": "3", "shape": "C5-N6-C7-O8 2°; N6-C7-O9-H16 -180°", "delta_e_kj_per_mol": 0.9}
{"conformer": "4", "shape": "C5-N6-C7-O8 -171°; N6-C7-O9-H16 7°", "delta_e_kj_per_mol": 30.0}
{"conformer": "5", "shape": "C5-N6-C7-O8 177°; N6-C7-O9-H16 -2°", "delta_e_kj_per_mol": 31.0}

## N#C[C@H]1CCN(C(F)(F)F)C1

{"conformer": "1", "shape": "C5-N6-C7-F8 61°", "delta_e_kj_per_mol": 0.0}
{"conformer": "2", "shape": "C5-N6-C7-F8 180°", "delta_e_kj_per_mol": 2.0}